Conformers of CO[C@H]1C(=O)NC(=O)[C@@H]1S(C)(=O)=O, computed (gas phase, atoms numbered as in the SMILES, hydrogens last, ±0.4 kJ/mol)

conformer: shape, ΔE (kJ/mol)
1: C1-O2-C3-C4 80°; C7-C9-S10-C11 66°, 0.00
2: C1-O2-C3-C4 162°; C7-C9-S10-C11 65°, 3.07
3: C1-O2-C3-C4 -51°; C7-C9-S10-C11 66°, 11.46
4: C1-O2-C3-C4 79°; C7-C9-S10-C11 -178°, 16.89
5: C1-O2-C3-C4 85°; C7-C9-S10-C11 -37°, 17.42